Distorted molecules: calculated forces (eV/Å, ±0.009) and positions (Å); atoms in the order of the SMILES, hydrogens last

**CCc1ccc(P(=O)(OC)OC)o1**

Energy above the relaxed shape: 7.464 eV

atom Fx Fy Fz x y z
C1 0.271 -5.441 -12.041 0.197 2.793 -2.109
C2 -10.869 -1.615 1.262 -0.952 2.284 -1.603
C3 -1.812 4.437 2.127 -0.923 1.425 -0.412
C4 3.602 -5.204 -1.819 -1.418 1.756 0.911
C5 -4.457 7.392 0.858 -0.815 0.426 1.745
C6 6.752 -9.318 -3.237 -0.333 -0.143 0.745
P7 -4.568 3.571 13.006 0.595 -1.861 0.836
O8 -0.050 1.070 -6.404 0.588 -2.220 2.450
O9 6.593 1.885 -2.610 1.906 -1.777 0.238
C10 2.657 -5.776 0.876 2.933 -0.899 0.856
O11 -3.250 -4.424 -3.283 -0.094 -2.743 -0.095
C12 3.573 3.468 0.601 -1.404 -3.325 0.204
O13 -1.699 0.078 2.860 -0.186 0.328 -0.555
H14 -0.290 2.004 1.655 0.791 1.879 -2.595
H15 0.797 -0.066 1.965 -0.103 3.269 -3.138
H16 5.082 5.813 5.491 0.616 3.378 -1.541
H17 1.912 -1.357 -0.771 -1.763 3.117 -1.273
H18 2.255 1.342 1.698 -1.697 1.686 -2.418
H19 -0.500 0.925 -0.172 -1.976 2.526 1.358
H20 0.173 -0.711 -0.210 -0.909 0.334 2.810
H21 -0.412 1.993 -2.693 3.146 -1.461 1.927
H22 -1.354 2.663 0.392 2.679 0.082 0.899
H23 -1.377 -0.059 1.190 3.841 -0.988 0.160
H24 -1.033 -3.732 -4.212 -1.677 -3.914 -0.509
H25 0.585 -2.149 3.717 -1.471 -3.695 1.123
H26 -2.580 3.210 -0.246 -2.043 -2.559 0.244

**CN(C)[C@@H](O)CC(=O)CC=O**

Energy above the relaxed shape: 9.585 eV

atom Fx Fy Fz x y z
C1 9.115 -0.799 -3.190 -1.493 0.066 1.633
N2 0.713 -2.489 4.760 -0.986 0.163 0.023
C3 -0.522 9.008 -4.676 -2.164 0.439 -0.594
C4 1.226 2.233 3.759 -0.431 -1.147 -0.464
O5 -3.802 -9.158 0.226 -0.175 -0.952 -1.766
C6 -7.168 5.683 7.308 0.961 -1.447 0.413
C7 -1.578 -6.873 -10.149 1.771 -0.084 0.986
O8 0.821 2.176 4.404 2.026 0.230 2.045
C9 -0.572 13.325 16.122 2.291 0.376 -0.546
C10 0.034 -3.211 -11.099 1.444 1.617 -0.735
O11 1.962 -0.734 6.962 0.965 1.815 -2.025
H12 -3.363 6.505 0.575 -1.807 0.955 1.672
H13 -3.378 -4.152 0.891 -2.134 -0.654 1.740
H14 -1.165 -1.188 -0.586 -0.561 0.153 2.272
H15 -3.150 -3.429 0.931 -3.085 0.062 -0.689
H16 1.067 -2.542 0.237 -2.542 1.605 -0.342
H17 0.678 -1.155 1.310 -2.058 0.803 -1.700
H18 1.169 0.469 -1.675 -1.185 -1.941 -0.116
H19 3.390 7.537 -1.649 0.184 -0.217 -2.005
H20 4.210 -5.552 -3.910 1.222 -2.230 -0.040
H21 1.065 0.936 -1.005 0.438 -1.949 1.337
H22 -2.297 0.072 -1.764 3.381 0.681 -0.025
H23 2.237 -9.405 -10.655 2.508 -0.150 -1.203
H24 -0.691 2.742 2.873 1.362 2.308 -0.023

**CS(=O)(=O)[C@H]1CC[C@H](C2CCC2)CC1**

Energy above the relaxed shape: 2.471 eV

atom Fx Fy Fz x y z
C1 1.553 2.985 -5.450 -2.971 -1.843 3.124
S2 -4.252 -1.592 0.261 -1.489 -2.470 2.243
O3 0.854 0.037 -0.207 -0.688 -3.085 3.253
O4 1.199 0.157 0.463 -2.102 -3.245 1.172
C5 -0.711 2.135 2.085 -0.730 -1.085 1.520
C6 5.457 -0.089 2.417 0.494 -1.481 0.892
C7 -1.029 -3.207 0.108 1.352 -0.301 0.309
C8 -1.345 -1.131 -3.057 0.542 0.399 -0.676
C9 0.256 0.316 -0.263 1.292 1.525 -1.287
C10 0.413 -0.182 -1.920 2.522 1.218 -2.119
C11 -0.211 -0.206 4.518 2.148 2.394 -3.141
C12 -3.616 3.669 -0.629 0.752 2.183 -2.535
C13 1.802 0.107 4.672 -0.807 0.813 -0.144
C14 -2.329 2.212 0.737 -1.553 -0.394 0.486
H15 0.995 2.052 2.181 -2.733 -1.074 3.740
H16 -1.972 -3.882 2.141 -3.476 -2.550 3.579
H17 0.670 -0.735 0.553 -3.642 -1.368 2.353
H18 -0.125 -0.417 -1.328 -0.543 -0.442 2.450
H19 -0.924 0.498 -1.198 1.165 -1.981 1.690
H20 -0.377 -1.451 -1.769 0.327 -2.205 0.176
H21 0.620 1.814 2.409 1.620 0.336 1.059
H22 -0.140 -0.057 -0.455 2.293 -0.708 -0.054
H23 0.536 1.476 0.695 0.288 -0.422 -1.471
H24 -0.197 -0.086 -0.454 1.552 2.247 -0.487
H25 -0.248 0.203 0.302 2.466 0.256 -2.654
H26 1.306 0.118 0.696 3.468 1.264 -1.667
H27 -0.463 -0.661 -0.312 2.619 3.347 -2.807
H28 0.547 -0.548 -2.998 2.222 2.264 -4.141
H29 1.318 -2.623 -0.364 0.122 3.235 -2.374
H30 1.146 0.665 0.778 0.054 1.517 -3.146
H31 -1.397 1.139 -2.257 -1.450 1.281 -0.781
H32 -0.456 -1.831 -1.490 -0.606 1.654 0.700
H33 1.093 -0.764 -0.941 -2.491 0.045 0.993
H34 0.028 -0.125 0.072 -1.869 -1.082 -0.295

**CC(=O)O[C@@H]1C[C@H]1/C=C/c1ccncc1**

Energy above the relaxed shape: 2.520 eV

atom Fx Fy Fz x y z
C1 -0.126 0.699 0.415 4.230 -3.047 1.088
C2 -1.882 5.755 3.051 2.998 -2.196 1.035
O3 1.300 -7.829 -4.804 2.760 -0.875 1.835
O4 1.097 1.217 1.399 2.081 -2.731 0.194
C5 -0.473 0.280 -0.097 0.881 -1.996 0.102
C6 0.040 -0.042 -0.037 0.130 -2.152 -1.172
C7 0.059 -0.089 0.035 0.826 -0.848 -0.861
C8 0.008 0.063 0.051 0.091 0.371 -0.470
C9 0.019 -0.028 -0.012 -1.201 0.598 -0.731
C10 0.006 0.019 0.000 -1.948 1.791 -0.319
C11 0.002 -0.015 -0.015 -1.527 2.646 0.703
C12 0.025 -0.001 0.020 -2.292 3.762 1.011
N13 -0.008 0.007 0.001 -3.432 4.085 0.392
C14 -0.017 -0.006 -0.022 -3.836 3.259 -0.576
C15 0.001 0.001 0.017 -3.143 2.118 -0.958
H16 0.020 -0.024 0.009 4.989 -2.546 1.678
H17 -0.059 0.072 -0.070 4.594 -3.238 0.082
H18 -0.081 -0.004 0.049 3.985 -4.006 1.539
H19 0.110 -0.019 0.019 0.347 -1.902 1.036
H20 -0.012 -0.020 0.007 -0.946 -2.199 -1.111
H21 -0.011 0.013 -0.021 0.583 -2.777 -1.926
H22 -0.008 0.001 0.010 1.758 -0.685 -1.389
H23 0.008 -0.035 0.004 0.671 1.109 0.074
H24 -0.015 -0.005 0.000 -1.755 -0.124 -1.319
H25 -0.004 0.003 -0.001 -0.628 2.441 1.267
H26 -0.001 -0.004 -0.008 -1.978 4.430 1.802
H27 0.008 -0.003 0.005 -4.762 3.524 -1.070
H28 -0.003 -0.003 -0.006 -3.528 1.493 -1.753